# Computed proton affinities of Nc1ccc(-c2cc(C3CCC3)no2)cc1 (gas phase, 298.15 K, machine-learned potential, ±0.6 kcal/mol)

| ion formed | atom | proton affinity (kcal/mol) |
| --- | --- | --- |
| Nc1ccc(-c2cc(C3CCC3)[nH+]o2)cc1 | N | 225.0 |
| [NH3+]c1ccc(-c2cc(C3CCC3)no2)cc1 | N | 208.0 |